## Computed proton affinities of Cc1ccnc(C(=O)O)c1C#N (gas phase, 298.15 K, ±0.5 kcal/mol)

| ion formed | atom | proton affinity (kcal/mol) |
| --- | --- | --- |
| Cc1cc[nH+]c(C(=O)O)c1C#N | N | 213.1 |
| Cc1ccnc(C(O)=[OH+])c1C#N | O | 199.0 |
| Cc1ccnc(C(=O)O)c1C#[NH+] | N | 195.0 |